Electron affinities of radicals (computed, gas phase, 298.15 K, from a machine-learned potential, ±1.7 kJ/mol):

radical,anion,electron affinity (kJ/mol)
NCOCC[O],NCOCC[O-],234.1
NCOC[S],NCOC[S-],217.8